Calculated positions (Å), relaxed molecules. Atoms in the order of the SMILES, hydrogens last

C[C@H](Cc1ccncc1)OC(=O)Cc1cccs1:

Positions:
C1 -2.214 -1.107 1.890
C2 -2.212 -0.327 0.598
C3 -1.730 -1.123 -0.617
C4 -0.374 -1.745 -0.447
C5 0.792 -1.036 -0.715
C6 2.023 -1.651 -0.517
N7 2.170 -2.905 -0.083
C8 1.047 -3.584 0.165
C9 -0.227 -3.056 0.001
O10 -1.349 0.812 0.823
C11 -1.570 1.884 0.049
O12 -2.434 1.958 -0.788
C13 -0.568 2.979 0.343
C14 0.763 2.659 -0.266
C15 1.895 2.228 0.367
C16 2.964 1.957 -0.530
C17 2.618 2.181 -1.832
S18 1.000 2.726 -1.970
H19 -2.843 -1.991 1.790
H20 -2.605 -0.493 2.699
H21 -1.206 -1.426 2.149
H22 -3.207 0.056 0.373
H23 -1.736 -0.457 -1.480
H24 -2.471 -1.902 -0.803
H25 0.754 -0.017 -1.077
H26 2.936 -1.106 -0.721
H27 1.174 -4.603 0.510
H28 -1.095 -3.666 0.216
H29 -0.443 3.071 1.422
H30 -0.974 3.907 -0.053
H31 1.951 2.099 1.438
H32 3.940 1.614 -0.224
H33 3.227 2.065 -2.712

C=C[C@H](S/C=C/c1ccco1)S(C)(=O)=O:

Positions:
C1 -3.247 2.311 -0.827
C2 -2.373 2.437 0.169
C3 -1.274 1.468 0.494
S4 -1.247 0.028 -0.595
C5 0.414 -0.502 -0.420
C6 1.107 -0.899 -1.498
C7 2.427 -1.472 -1.445
C8 3.272 -1.893 -2.431
C9 4.456 -2.353 -1.778
C10 4.242 -2.176 -0.451
O11 3.013 -1.642 -0.227
S12 -1.376 1.008 2.243
C13 -2.888 0.108 2.378
O14 -1.504 2.229 2.986
O15 -0.291 0.115 2.531
H16 -3.223 1.478 -1.515
H17 -4.006 3.065 -0.980
H18 -2.421 3.286 0.839
H19 -0.303 1.968 0.453
H20 0.805 -0.579 0.585
H21 0.677 -0.801 -2.488
H22 3.067 -1.873 -3.486
H23 5.342 -2.757 -2.233
H24 4.833 -2.370 0.424
H25 -3.712 0.753 2.089
H26 -2.961 -0.160 3.429
H27 -2.831 -0.779 1.755

COC(=O)/C=C/C1CC1:

Positions:
C1 -2.740 -2.252 -1.550
O2 -1.950 -1.521 -0.608
C3 -0.910 -0.862 -1.152
O4 -0.660 -0.882 -2.333
C5 -0.153 -0.137 -0.117
C6 0.920 0.587 -0.457
C7 1.764 1.363 0.467
C8 2.012 0.850 1.870
C9 1.140 2.042 1.667
H10 -3.163 -1.578 -2.290
H11 -3.523 -2.724 -0.968
H12 -2.133 -2.996 -2.057
H13 -0.510 -0.223 0.901
H14 1.186 0.603 -1.506
H15 2.586 1.886 0.004
H16 2.995 1.001 2.286
H17 1.542 -0.088 2.122
H18 0.073 1.919 1.781
H19 1.526 3.011 1.943

O=C(CF)Oc1ccccc1:

Positions:
O1 1.200 1.642 1.159
C2 0.590 1.963 0.187
C3 0.500 3.358 -0.388
F4 1.257 4.220 0.351
O5 -0.153 1.139 -0.595
C6 -0.213 -0.210 -0.240
C7 -1.464 -0.747 0.007
C8 -1.570 -2.102 0.300
C9 -0.431 -2.897 0.348
C10 0.817 -2.337 0.095
C11 0.935 -0.985 -0.205
H12 -0.538 3.685 -0.377
H13 0.859 3.347 -1.416
H14 -2.335 -0.107 -0.035
H15 -2.542 -2.532 0.494
H16 -0.514 -3.949 0.580
H17 1.705 -2.952 0.132
H18 1.899 -0.538 -0.398

COC/C(=N/O)c1ccc(N)cc1:

Positions:
C1 -1.142 0.291 -3.342
O2 -1.246 1.199 -2.264
C3 -2.000 0.680 -1.184
C4 -1.323 -0.474 -0.477
N5 -1.885 -1.599 -0.754
O6 -1.267 -2.706 -0.157
C7 -0.160 -0.209 0.389
C8 0.179 -1.008 1.490
C9 1.250 -0.681 2.305
C10 2.032 0.447 2.044
N11 3.152 0.728 2.819
C12 1.698 1.250 0.953
C13 0.617 0.932 0.148
H14 -0.572 -0.599 -3.068
H15 -0.630 0.817 -4.143
H16 -2.132 -0.022 -3.684
H17 -2.137 1.510 -0.493
H18 -2.975 0.333 -1.536
H19 -1.787 -3.430 -0.514
H20 -0.406 -1.882 1.718
H21 1.489 -1.311 3.151
H22 3.444 1.690 2.809
H23 3.130 0.350 3.750
H24 2.291 2.129 0.735
H25 0.379 1.568 -0.692

CN(C)C/C(=N/O)Oc1ccccc1:

Positions:
C1 -0.053 -1.305 -2.235
N2 -0.855 -0.951 -1.080
C3 -2.148 -1.610 -1.124
C4 -1.008 0.491 -0.985
C5 -1.484 0.880 0.380
N6 -2.623 1.443 0.496
O7 -2.925 1.728 1.835
O8 -0.751 0.537 1.470
C9 0.624 0.474 1.319
C10 1.256 -0.749 1.482
C11 2.641 -0.811 1.391
C12 3.381 0.340 1.134
C13 2.732 1.561 0.976
C14 1.347 1.634 1.074
H15 0.076 -2.385 -2.267
H16 -0.513 -0.987 -3.184
H17 0.930 -0.844 -2.153
H18 -2.727 -1.327 -2.017
H19 -2.002 -2.689 -1.133
H20 -2.731 -1.346 -0.244
H21 -1.724 0.897 -1.712
H22 -0.036 0.949 -1.172
H23 -3.788 2.138 1.755
H24 0.657 -1.629 1.660
H25 3.143 -1.759 1.516
H26 4.458 0.288 1.061
H27 3.302 2.459 0.787
H28 0.824 2.575 0.972

F/C=C(/C1CCC1)C1CC1:

Positions:
F1 -2.717 1.520 0.034
C2 -1.603 1.066 -0.571
C3 -0.700 0.313 0.047
C4 0.532 -0.126 -0.677
C5 1.912 0.347 -0.149
C6 2.403 0.342 -1.611
C7 0.928 0.443 -2.057
C8 -0.809 -0.133 1.460
C9 -1.078 -1.592 1.741
C10 -2.113 -0.554 2.069
H11 -1.545 1.384 -1.602
H12 0.545 -1.220 -0.724
H13 2.425 -0.280 0.576
H14 1.838 1.365 0.236
H15 2.830 -0.623 -1.879
H16 3.084 1.131 -1.922
H17 0.631 1.488 -2.149
H18 0.613 -0.101 -2.944
H19 -0.098 0.335 2.130
H20 -1.270 -2.228 0.889
H21 -0.542 -2.061 2.552
H22 -2.990 -0.506 1.444
H23 -2.278 -0.313 3.107